Computed proton affinities of NCc1cocc1N (gas phase, 298.15 K, from a machine-learned potential, ±0.5 kcal/mol):

ion formed: atom | proton affinity (kcal/mol)
Nc1cocc1C[NH3+]: N | 225.8
NCc1cocc1[NH3+]: N | 221.9